Torsional energies, computed (isolated molecules, the rest relaxed at each angle, atoms numbered as in the SMILES, hydrogens last, ±0.4 kJ/mol)

C[S@@](=O)c1cc(=O)c2ccccc2o1

C1-S2-C4-C5 angle (degrees)	relative energy (kJ/mol)
-165	16
-150	9
-135	3
-120	0
-105	1
-90	5
-75	11
-60	16
-45	19
-30	19
-15	18
0	17
15	16
30	17
45	18
60	17
75	15
90	11
105	9
120	8
135	9
150	12
165	16
180	19

C#CC[C@@H]1O[C@@H]1Br

C2-C3-C4-O5 angle (degrees)	relative energy (kJ/mol)
-165	4
-150	7
-135	8
-120	6
-105	4
-90	2
-75	3
-60	6
-45	10
-30	14
-15	15
0	15
15	16
30	18
45	21
60	25
75	28
90	30
105	26
120	16
135	7
150	2
165	0
180	1

CC(C)(C)c1c[nH]c(=O)nc1N

C1-C2-C5-C6 angle (degrees)	relative energy (kJ/mol)
-165	15
-150	10
-135	3
-120	0
-105	2
-90	9
-75	14
-60	16
-45	15
-30	10
-15	3
0	0
15	3
30	10
45	15
60	16
75	14
90	9
105	2
120	0
135	3
150	10
165	15
180	16

O=C(Cl)[C@@H]1CO1

O1-C2-C4-C5 angle (degrees)	relative energy (kJ/mol)
-165	4
-150	1
-135	0
-120	2
-105	6
-90	11
-75	14
-60	15
-45	15
-30	13
-15	11
0	9
15	6
30	4
45	2
60	3
75	4
90	8
105	13
120	17
135	20
150	18
165	14
180	8

C/[N+]([O-])=C/C(=O)O

N2-C4-C5-O6 angle (degrees)	relative energy (kJ/mol)
-165	2
-150	3
-135	14
-120	30
-105	47
-90	61
-75	64
-60	64
-45	62
-30	60
-15	59
0	58
15	59
30	60
45	62
60	64
75	64
90	61
105	47
120	30
135	14
150	3
165	2
180	0